Computed proton affinities of C=CC(OCC=CC(=O)O)c1ccccc1 (gas phase, 298.15 K, ±0.6 kcal/mol)

ion formed: atom, proton affinity (kcal/mol)
- C=CC(OCC=CC(O)=[OH+])c1ccccc1: O, 215.8
- C=CC([OH+]CC=CC(=O)O)c1ccccc1: O, 215.1